**Computed geometry (gas phase, Å, at the energy minimum)**

OC/C=C\OCBr, C4H7BrO2

14
OC/C=C\OCBr
H 0.57 0.05 1.80
C -0.22 1.22 0.20
H -0.61 2.18 -0.11
C 0.28 -1.90 -1.46
H 1.01 1.76 1.85
O 0.29 -1.00 -0.41
Br 1.71 -1.53 -2.77
C 0.21 1.07 1.62
H -0.49 0.40 -1.74
C -0.17 0.25 -0.72
H -1.59 0.84 2.32
O -0.85 1.41 2.52
H -0.64 -1.87 -2.04
H 0.49 -2.88 -1.07

Rotational constants (GHz): 6.963, 0.532, 0.521

OC/C=C\OCOc1ccccc1, C10H12O3

25
OC/C=C\OCOc1ccccc1
H 3.04 -1.16 -2.04
H -2.83 -0.24 -0.93
C -0.26 2.09 1.55
H 0.25 3.04 1.69
H 0.31 -3.19 0.56
H 0.35 1.13 3.35
C 0.25 0.90 2.29
O -1.06 0.58 -1.63
H 2.55 -3.03 -0.49
C 2.06 -1.25 -1.58
H -1.41 -1.51 0.09
C -0.17 -0.40 -1.28
O -2.01 0.92 0.47
H -2.79 1.51 -1.35
H 1.48 0.21 0.96
O 1.56 0.54 1.86
H 1.28 0.53 -2.53
C -0.45 -1.44 -0.40
C 0.53 -2.39 -0.13
C 1.79 -2.30 -0.71
C 1.09 -0.30 -1.86
H -0.44 0.07 2.19
C -1.27 2.06 0.69
H -1.58 2.93 0.11
C -2.25 0.68 -0.89

Rotational constants (GHz): 1.106, 0.705, 0.535

OC/C=C/OC[SiH3], C4H10O2Si

17
OC/C=C/OC[SiH3]
H 0.79 3.82 -0.87
H -1.16 -0.69 0.72
H -2.19 -2.62 -0.59
H -0.63 -2.90 -1.37
H 2.54 2.94 0.52
C 0.23 1.44 0.40
H 0.41 0.92 1.34
H 0.73 -1.05 -1.69
C -0.69 -1.17 -0.13
Si 1.09 3.12 0.39
O -0.84 -3.47 0.62
C -1.11 -2.56 -0.45
O 0.76 0.68 -0.69
H 0.09 -3.36 0.85
H 0.57 3.90 1.53
C 0.26 -0.56 -0.85
H -0.85 1.55 0.28

Rotational constants (GHz): 8.390, 0.670, 0.648

OC/C=C\OC[SiH3], C4H10O2Si

17
OC/C=C\OC[SiH3]
O 0.37 0.03 0.24
C -0.90 1.22 -1.36
H 1.90 0.88 1.35
H -1.25 2.18 -1.69
H -3.10 -0.09 -1.37
C -1.32 0.01 -2.14
H 2.63 -2.03 0.93
H -0.95 0.08 -3.16
H 0.60 -2.45 2.17
H 0.41 0.58 2.25
H 0.13 2.08 0.29
H -0.90 -0.89 -1.68
C -0.14 1.18 -0.26
Si 1.72 -1.52 1.97
C 1.07 0.18 1.47
O -2.73 -0.08 -2.26
H 2.47 -1.36 3.24

Rotational constants (GHz): 5.203, 0.770, 0.701

OC/C=C\OCc1ccc(Cl)cc1, C10H11ClO2

24
OC/C=C\OCc1ccc(Cl)cc1
H 2.77 -0.84 -3.37
C 1.22 -0.13 0.10
O -1.28 1.22 0.23
O -0.98 0.66 2.92
C -2.44 -0.51 1.34
C 2.87 -1.21 -1.27
C 0.67 0.47 -1.03
H -3.05 0.71 2.98
C 1.23 0.21 -2.28
H -1.11 1.37 -1.82
H 2.75 -1.44 0.86
H -0.88 1.30 2.20
H -2.27 -0.80 3.44
C 2.34 -0.63 -2.41
Cl 4.24 -2.26 -1.41
H -0.13 2.46 -0.84
H 0.81 0.66 -3.17
C -1.98 0.04 0.22
C -0.48 1.43 -0.93
H 0.78 0.05 1.07
H -2.14 -0.40 -0.76
C -2.23 0.03 2.73
C 2.32 -0.97 -0.02
H -3.04 -1.41 1.23

Rotational constants (GHz): 1.445, 0.318, 0.281

OCC/C=C/OCCl, C5H9ClO2

17
OCC/C=C/OCCl
H 0.36 -2.06 0.06
H -2.04 -1.08 3.11
H 1.53 1.22 -2.70
O -0.23 0.26 -2.55
C -0.01 -1.20 0.59
H 0.00 0.90 0.83
O -0.95 -1.58 1.52
H 0.39 1.99 -1.60
H 1.85 -0.64 -1.11
H -0.74 0.09 2.69
C -1.49 -0.59 2.31
H -0.85 0.00 -1.86
H 2.24 0.91 -0.36
C 0.79 1.03 -1.93
C 1.42 0.30 -0.75
Cl -2.69 0.42 1.43
C 0.42 0.04 0.32

Rotational constants (GHz): 2.668, 0.868, 0.742